**Computed conformers (isolated molecules, atoms numbered as in the SMILES, hydrogens last, ±0.004 eV)**

N#C[C@H]1CC[C@@H]1N

conformer	shape	ΔE (eV)
1	C5-C6-N7-H14 179°	0.000
2	C5-C6-N7-H14 83°	0.039
3	C5-C6-N7-H14 68°	0.097
4	C5-C6-N7-H14 -49°	0.135

15
N#C[C@H]1CC[C@@H]1N conformer 1, 0.000 eV
N 0.0619 3.2559 -0.3225
C 0.1528 2.1555 0.0251
C 0.2409 0.7576 0.4080
C -0.9583 0.0897 1.1223
C -0.6486 -1.1936 0.3223
C 0.0846 -0.3254 -0.7118
N 1.2077 -0.8986 -1.3927
H 1.1646 0.5830 0.9599
H -1.8943 0.5445 0.8069
H -0.9206 0.0447 2.2059
H 0.0646 -1.8230 0.8559
H -1.4762 -1.8031 -0.0273
H -0.6235 0.0486 -1.4513
H 1.6148 -0.2555 -2.0570
H 1.9296 -1.1804 -0.7438

15
N#C[C@H]1CC[C@@H]1N conformer 2, 0.039 eV
N -1.2642 1.2457 -2.8268
C -1.0695 0.7385 -1.8052
C -0.7773 0.0832 -0.5414
C -0.1780 -1.3448 -0.5584
C 0.6731 -0.9408 0.6631
C 0.4720 0.5396 0.2513
N 0.2796 1.6034 1.1979
H -1.6540 0.1265 0.1051
H -0.8747 -2.1701 -0.4537
H 0.4337 -1.4921 -1.4455
H 1.6892 -1.3198 0.7328
H 0.1436 -1.1466 1.5942
H 1.2465 0.8354 -0.4559
H 1.1593 1.9434 1.5589
H -0.2793 1.2986 1.9836

15
N#C[C@H]1CC[C@@H]1N conformer 3, 0.097 eV
N 1.8577 2.1112 1.5657
C 1.4913 1.2262 0.9166
C 0.9900 0.1240 0.1084
C 0.2555 -0.9592 0.9467
C -1.0826 -0.2810 0.5855
C -0.3737 0.4541 -0.5696
N -0.4866 -0.3087 -1.8005
H 1.7691 -0.2224 -0.5667
H 0.5224 -1.0180 1.9973
H 0.3616 -1.9321 0.4779
H -1.4070 0.4122 1.3585
H -1.9097 -0.9266 0.3002
H -0.5907 1.5193 -0.6716
H -1.4499 -0.3246 -2.1097
H 0.0527 0.1256 -2.5386

15
N#C[C@H]1CC[C@@H]1N conformer 4, 0.135 eV
N 2.1111 2.4117 0.1671
C 1.1978 1.7501 -0.0939
C 0.0689 0.8802 -0.3837
C 0.4769 -0.3958 -1.1714
C 0.5155 -1.1734 0.1620
C -0.3030 -0.0511 0.8320
N -1.6972 -0.3999 0.9641
H -0.7520 1.4698 -0.7872
H -0.3300 -0.7212 -1.8240
H 1.3958 -0.3330 -1.7460
H 1.5232 -1.2309 0.5668
H 0.0599 -2.1602 0.1860
H 0.0612 0.3040 1.7929
H -2.0766 -0.7491 0.0932
H -2.2515 0.3986 1.2421

NCc1cc(CNC2CCCCC2)ccc1[N+](=O)[O-]

conformer	shape	ΔE (eV)
1	H20-N1-C2-C3 -73°; N1-C2-C3-C4 -89°; C4-C5-C6-N7 -142°; C5-C6-N7-C8 97°; C6-N7-C8-C9 -70°; N7 on C8 axial	0.000
2	H20-N1-C2-C3 -168°; N1-C2-C3-C4 14°; C4-C5-C6-N7 -136°; C5-C6-N7-C8 175°; C6-N7-C8-C9 -167°; N7 on C8 axial	0.005
3	H20-N1-C2-C3 170°; N1-C2-C3-C4 -15°; C4-C5-C6-N7 -141°; C5-C6-N7-C8 93°; C6-N7-C8-C9 -73°; N7 on C8 axial	0.006
4	H20-N1-C2-C3 171°; N1-C2-C3-C4 -89°; C4-C5-C6-N7 -63°; C5-C6-N7-C8 -52°; C6-N7-C8-C9 -68°; N7 on C8 axial	0.018
5	H20-N1-C2-C3 75°; N1-C2-C3-C4 -120°; C4-C5-C6-N7 110°; C5-C6-N7-C8 -173°; C6-N7-C8-C9 -75°; N7 on C8 axial	0.054